A relaxed molecule, calculated positions (Å). Atoms in the order of the SMILES, hydrogens last

## C=C[C@@H](CC#N)S/C=C\c1cccs1

atom x y z
C1 1.941 0.147 -3.141
C2 0.817 0.647 -2.635
C3 0.748 1.343 -1.317
C4 0.183 2.764 -1.444
C5 1.061 3.610 -2.252
N6 1.774 4.264 -2.883
S7 -0.371 0.488 -0.155
C8 0.449 -1.043 -0.027
C9 0.236 -1.976 0.918
C10 -0.688 -1.924 2.032
C11 -1.724 -1.063 2.320
C12 -2.378 -1.372 3.539
C13 -1.840 -2.461 4.165
S14 -0.538 -3.114 3.275
H15 1.954 -0.345 -4.102
H16 2.880 0.231 -2.609
H17 -0.120 0.560 -3.175
H18 1.738 1.389 -0.862
H19 -0.803 2.732 -1.910
H20 0.072 3.215 -0.459
H21 1.164 -1.240 -0.816
H22 0.833 -2.876 0.839
H23 -2.024 -0.251 1.676
H24 -3.216 -0.816 3.931
H25 -2.144 -2.912 5.095